## Calculated bonds broken and formed (gas phase, 298.15 K, bond dissociation enthalpies in kcal/mol, machine-learned potential, ±0.6 kcal/mol)

C=CC(OCC=CF)C(=O)OC + C -> CCC=CF + C=CC(O)C(=O)OC; broken C-O in C=CC(OCC=CF)C(=O)OC 72.5, C-H in C 104.7; formed C-C in CCC=CF 75.0, O-H in C=CC(O)C(=O)OC 111.1; ΔH 177.2 - 186.1 = -8.9 kcal/mol

CC(C)c1cncc(C2CC2)c1 + N -> Nc1cncc(C2CC2)c1 + CCC; broken C-C in CC(C)c1cncc(C2CC2)c1 101.4, N-H in N 107.2; formed C-N in Nc1cncc(C2CC2)c1 103.9, C-H in CCC 98.4; ΔH 208.6 - 202.3 = 6.3 kcal/mol